Calculated positions (Å), relaxed molecules. Atoms in the order of the SMILES, hydrogens last

## NC(=O)/C(C[N+](=O)[O-])=N/O

N1: at (0.554, -2.499, 0.296)
C2: at (0.005, -1.394, 0.835)
O3: at (-0.678, -1.382, 1.843)
C4: at (0.296, -0.108, 0.118)
C5: at (-0.331, 1.143, 0.632)
N6: at (-1.379, 1.649, -0.318)
O7: at (-1.924, 0.836, -1.044)
O8: at (-1.633, 2.838, -0.259)
N9: at (1.075, -0.155, -0.895)
O10: at (1.240, 1.094, -1.463)
H11: at (0.356, -3.385, 0.721)
H12: at (1.066, -2.442, -0.564)
H13: at (0.384, 1.949, 0.747)
H14: at (-0.847, 0.937, 1.566)
H15: at (1.815, 0.923, -2.213)

Bonds of each atom but hydrogen, with their lengths:
N1: C2 1.346, H11 1.002, H12 1.002
C2: N1 1.346, O3 1.218, C4 1.501
O3: C2 1.218
C4: C2 1.501, C5 1.491, N9 1.279
C5: C4 1.491, N6 1.502, H13 1.084, H14 1.087
N6: C5 1.502, O7 1.219, O8 1.217
O7: N6 1.219
O8: N6 1.217
N9: C4 1.279, O10 1.382
O10: N9 1.382, H15 0.960

Double bonds: C2=O3, C4=N9, N6=O7

## COc1ccc(/C=C(/C)C(C)=O)cc1

C1: at (3.819, -0.527, -2.560)
O2: at (3.410, 0.658, -1.905)
C3: at (2.166, 0.663, -1.362)
C4: at (1.786, 1.846, -0.723)
C5: at (0.538, 1.948, -0.141)
C6: at (-0.365, 0.875, -0.161)
C7: at (-1.675, 1.013, 0.489)
C8: at (-2.369, 0.056, 1.124)
C9: at (-3.763, 0.277, 1.633)
C10: at (-1.848, -1.333, 1.348)
C11: at (-0.574, -1.494, 2.137)
O12: at (-2.503, -2.294, 0.997)
C13: at (0.018, -0.285, -0.829)
C14: at (1.274, -0.404, -1.423)
H15: at (4.826, -0.341, -2.915)
H16: at (3.169, -0.754, -3.407)
H17: at (3.827, -1.375, -1.872)
H18: at (2.486, 2.669, -0.700)
H19: at (0.254, 2.870, 0.350)
H20: at (-2.130, 1.996, 0.420)
H21: at (-4.448, -0.414, 1.141)
H22: at (-3.825, 0.081, 2.705)
H23: at (-4.089, 1.298, 1.445)
H24: at (-0.829, -1.379, 3.192)
H25: at (0.160, -0.732, 1.887)
H26: at (-0.168, -2.490, 1.981)
H27: at (-0.676, -1.111, -0.913)
H28: at (1.532, -1.320, -1.932)

Bonds of each atom but hydrogen, with their lengths:
C1: O2 1.414, H15 1.084, H16 1.092, H17 1.092
O2: C1 1.414, C3 1.357
C3: O2 1.357, C4 1.397, C14 1.392
C4: C3 1.397, C5 1.381, H18 1.081
C5: C4 1.381, C6 1.403, H19 1.083
C6: C5 1.403, C7 1.469, C13 1.392
C7: C6 1.469, C8 1.342, H20 1.085
C8: C7 1.342, C9 1.500, C10 1.500
C9: C8 1.500, H21 1.090, H22 1.092, H23 1.088
C10: C8 1.500, C11 1.507, O12 1.215
C11: C10 1.507, H24 1.091, H25 1.087, H26 1.087
O12: C10 1.215
C13: C6 1.392, C14 1.394, H27 1.082
C14: C3 1.392, C13 1.394, H28 1.079

Double bonds: C7=C8, C10=O12
Aromatic bonds: C3:C4, C3:C14, C4:C5, C5:C6, C6:C13, C13:C14

## CC/C(CCO)=N\C

C1: at (0.714, -2.271, -0.121)
C2: at (-0.475, -1.398, -0.529)
C3: at (-0.288, 0.030, -0.073)
C4: at (-0.804, 0.340, 1.309)
C5: at (-0.332, 1.670, 1.870)
O6: at (-0.804, 2.767, 1.118)
N7: at (0.262, 0.965, -0.744)
C8: at (0.770, 0.698, -2.081)
H9: at (1.634, -1.921, -0.584)
H10: at (0.553, -3.305, -0.418)
H11: at (0.857, -2.250, 0.959)
H12: at (-1.384, -1.785, -0.067)
H13: at (-0.620, -1.441, -1.607)
H14: at (-1.898, 0.325, 1.273)
H15: at (-0.508, -0.471, 1.982)
H16: at (-0.711, 1.795, 2.883)
H17: at (0.763, 1.673, 1.918)
H18: at (-0.438, 2.619, 0.236)
H19: at (1.112, -0.326, -2.234)
H20: at (-0.006, 0.918, -2.816)
H21: at (1.602, 1.371, -2.272)

Bonds of each atom but hydrogen, with their lengths:
C1: C2 1.530, H9 1.088, H10 1.088, H11 1.090
C2: C1 1.530, C3 1.511, H12 1.091, H13 1.089
C3: C2 1.511, C4 1.507, N7 1.276
C4: C3 1.507, C5 1.519, H14 1.095, H15 1.095
C5: C4 1.519, O6 1.411, H16 1.089, H17 1.096
O6: C5 1.411, H18 0.966
N7: C3 1.276, C8 1.455
C8: N7 1.455, H19 1.090, H20 1.091, H21 1.087

Double bond: C3=N7

## O=C(O)CCC(=O)C[C@H](O)C1CCC1

O1: at (-0.029, -0.199, 2.250)
C2: at (-0.961, 0.426, 2.700)
O3: at (-0.843, 1.195, 3.791)
C4: at (-2.358, 0.427, 2.152)
C5: at (-2.442, -0.343, 0.853)
C6: at (-1.706, 0.351, -0.277)
O7: at (-1.419, 1.527, -0.211)
C8: at (-1.361, -0.499, -1.474)
C9: at (0.058, -1.097, -1.386)
O10: at (0.236, -1.846, -0.198)
C11: at (1.163, -0.080, -1.620)
C12: at (1.628, 0.901, -0.516)
C13: at (3.072, 0.706, -1.025)
C14: at (2.610, -0.611, -1.687)
H15: at (0.077, 1.133, 4.076)
H16: at (-3.010, -0.001, 2.915)
H17: at (-2.659, 1.464, 2.015)
H18: at (-2.051, -1.356, 0.957)
H19: at (-3.483, -0.442, 0.536)
H20: at (-2.072, -1.324, -1.544)
H21: at (-1.434, 0.116, -2.370)
H22: at (0.129, -1.834, -2.190)
H23: at (0.270, -1.248, 0.559)
H24: at (0.933, 0.482, -2.529)
H25: at (1.509, 0.472, 0.478)
H26: at (1.201, 1.900, -0.521)
H27: at (3.868, 0.648, -0.286)
H28: at (3.333, 1.455, -1.772)
H29: at (2.729, -1.455, -1.008)
H30: at (3.013, -0.869, -2.664)

Bonds of each atom but hydrogen, with their lengths:
O1: C2 1.209
C2: O1 1.209, O3 1.340, C4 1.501
O3: C2 1.340, H15 0.965
C4: C2 1.501, C5 1.512, H16 1.091, H17 1.088
C5: C4 1.512, C6 1.517, H18 1.091, H19 1.093
C6: C5 1.517, O7 1.212, C8 1.508
O7: C6 1.212
C8: C6 1.508, C9 1.542, H20 1.091, H21 1.089
C9: C8 1.542, O10 1.416, C11 1.520, H22 1.093
O10: C9 1.416, H23 0.965
C11: C9 1.520, C12 1.548, C14 1.543, H24 1.093
C12: C11 1.548, C13 1.543, H25 1.089, H26 1.086
C13: C12 1.543, C14 1.545, H27 1.088, H28 1.090
C14: C11 1.543, C13 1.545, H29 1.090, H30 1.088

Double bonds: O1=C2, C6=O7

## C=C(/C=C/B(O)O)P(C)C

C1: at (-1.634, -0.696, -1.571)
C2: at (-0.578, -0.288, -0.844)
C3: at (-0.116, -1.136, 0.259)
C4: at (1.020, -0.981, 0.963)
B5: at (1.419, -1.942, 2.112)
O6: at (2.596, -1.695, 2.765)
O7: at (0.583, -2.982, 2.418)
P8: at (0.373, 1.233, -1.205)
C9: at (-0.665, 2.018, -2.495)
C10: at (-0.150, 2.252, 0.236)
H11: at (-2.022, -0.133, -2.407)
H12: at (-2.125, -1.633, -1.339)
H13: at (-0.770, -1.968, 0.508)
H14: at (1.689, -0.166, 0.706)
H15: at (2.812, -2.309, 3.467)
H16: at (0.877, -3.546, 3.134)
H17: at (-1.714, 2.087, -2.202)
H18: at (-0.279, 3.023, -2.661)
H19: at (-0.586, 1.469, -3.432)
H20: at (0.253, 3.258, 0.120)
H21: at (0.251, 1.828, 1.154)
H22: at (-1.237, 2.305, 0.314)

Bonds of each atom but hydrogen, with their lengths:
C1: C2 1.345, H11 1.080, H12 1.083
C2: C1 1.345, C3 1.466, P8 1.830
C3: C2 1.466, C4 1.345, H13 1.087
C4: C3 1.345, B5 1.550, H14 1.085
B5: C4 1.550, O6 1.368, O7 1.369
O6: B5 1.368, H15 0.957
O7: B5 1.369, H16 0.958
P8: C2 1.830, C9 1.832, C10 1.841
C9: P8 1.832, H17 1.091, H18 1.089, H19 1.089
C10: P8 1.841, H20 1.090, H21 1.088, H22 1.091

Double bonds: C1=C2, C3=C4

## CCC/C(=N/C)c1ccc(Cl)cc1

C1: at (-2.568, -0.971, -1.232)
C2: at (-2.399, -0.436, 0.183)
C3: at (-1.351, -1.218, 0.980)
C4: at (0.029, -1.096, 0.389)
N5: at (0.599, -2.144, -0.063)
C6: at (1.940, -2.070, -0.614)
C7: at (0.598, 0.286, 0.357)
C8: at (0.816, 0.939, -0.857)
C9: at (1.301, 2.240, -0.892)
C10: at (1.581, 2.889, 0.303)
Cl11: at (2.190, 4.508, 0.271)
C12: at (1.377, 2.261, 1.525)
C13: at (0.875, 0.966, 1.543)
H14: at (-1.636, -0.906, -1.794)
H15: at (-2.862, -2.021, -1.214)
H16: at (-3.328, -0.414, -1.776)
H17: at (-3.351, -0.488, 0.713)
H18: at (-2.118, 0.619, 0.151)
H19: at (-1.329, -0.842, 2.007)
H20: at (-1.605, -2.277, 1.010)
H21: at (2.529, -2.871, -0.170)
H22: at (2.451, -1.119, -0.453)
H23: at (1.891, -2.268, -1.685)
H24: at (0.599, 0.425, -1.785)
H25: at (1.463, 2.748, -1.832)
H26: at (1.604, 2.783, 2.442)
H27: at (0.709, 0.476, 2.494)

Bonds of each atom but hydrogen, with their lengths:
C1: C2 1.522, H14 1.090, H15 1.091, H16 1.088
C2: C1 1.522, C3 1.531, H17 1.091, H18 1.092
C3: C2 1.531, C4 1.506, H19 1.094, H20 1.089
C4: C3 1.506, N5 1.276, C7 1.495
N5: C4 1.276, C6 1.452
C6: N5 1.452, H21 1.089, H22 1.092, H23 1.090
C7: C4 1.495, C8 1.396, C13 1.395
C8: C7 1.396, C9 1.389, H24 1.083
C9: C8 1.389, C10 1.388, H25 1.081
C10: C9 1.388, Cl11 1.730, C12 1.389
Cl11: C10 1.730
C12: C10 1.389, C13 1.389, H26 1.079
C13: C7 1.395, C12 1.389, H27 1.083

Double bond: C4=N5
Aromatic bonds: C7:C8, C7:C13, C8:C9, C9:C10, C10:C12, C12:C13

## CS[C@@H]1C=C[C@@H](c2ccc(C#N)cc2)C=C1

C1: at (0.727, -1.641, -3.816)
S2: at (2.390, -1.001, -3.573)
C3: at (2.201, -0.242, -1.913)
C4: at (1.879, -1.288, -0.899)
C5: at (0.717, -1.340, -0.246)
C6: at (-0.376, -0.318, -0.401)
C7: at (-0.796, 0.217, 0.956)
C8: at (-2.092, 0.038, 1.430)
C9: at (-2.469, 0.529, 2.674)
C10: at (-1.538, 1.210, 3.456)
C11: at (-1.918, 1.722, 4.740)
N12: at (-2.226, 2.136, 5.777)
C13: at (-0.232, 1.395, 2.990)
C14: at (0.129, 0.900, 1.748)
C15: at (0.030, 0.810, -1.307)
C16: at (1.194, 0.858, -1.958)
H17: at (0.724, -2.118, -4.794)
H18: at (0.479, -2.379, -3.056)
H19: at (-0.004, -0.835, -3.807)
H20: at (3.199, 0.164, -1.736)
H21: at (2.625, -2.056, -0.742)
H22: at (0.530, -2.142, 0.458)
H23: at (-1.255, -0.812, -0.831)
H24: at (-2.816, -0.490, 0.824)
H25: at (-3.476, 0.390, 3.041)
H26: at (0.484, 1.923, 3.603)
H27: at (1.137, 1.039, 1.383)
H28: at (-0.673, 1.629, -1.402)
H29: at (1.425, 1.700, -2.597)

Bonds of each atom but hydrogen, with their lengths:
C1: S2 1.798, H17 1.088, H18 1.088, H19 1.088
S2: C1 1.798, C3 1.835
C3: S2 1.835, C4 1.492, C16 1.492, H20 1.092
C4: C3 1.492, C5 1.334, H21 1.082
C5: C4 1.334, C6 1.504, H22 1.083
C6: C5 1.504, C7 1.518, C15 1.503, H23 1.096
C7: C6 1.518, C8 1.392, C14 1.396
C8: C7 1.392, C9 1.390, H24 1.082
C9: C8 1.390, C10 1.394, H25 1.081
C10: C9 1.394, C11 1.434, C13 1.399
C11: C10 1.434, N12 1.158
N12: C11 1.158
C13: C10 1.399, C14 1.385, H26 1.080
C14: C7 1.396, C13 1.385, H27 1.081
C15: C6 1.503, C16 1.335, H28 1.084
C16: C3 1.492, C15 1.335, H29 1.082

Double bonds: C4=C5, C15=C16
Triple bond: C11#N12
Aromatic bonds: C7:C8, C7:C14, C8:C9, C9:C10, C10:C13, C13:C14

## NC/C(=N/O)c1ccc([N+](=O)[O-])cc1

N1: at (1.835, -1.836, -1.913)
C2: at (0.371, -1.827, -1.944)
C3: at (-0.164, -1.634, -0.548)
N4: at (-0.517, -2.727, 0.023)
O5: at (-0.951, -2.549, 1.339)
C6: at (-0.215, -0.275, 0.041)
C7: at (0.854, 0.602, -0.165)
C8: at (0.814, 1.892, 0.344)
C9: at (-0.311, 2.294, 1.043)
N10: at (-0.359, 3.660, 1.585)
O11: at (-1.357, 3.986, 2.210)
O12: at (0.602, 4.385, 1.378)
C13: at (-1.395, 1.456, 1.248)
C14: at (-1.339, 0.165, 0.747)
H15: at (2.201, -1.892, -2.854)
H16: at (2.154, -2.663, -1.423)
H17: at (-0.069, -2.743, -2.344)
H18: at (0.050, -0.991, -2.566)
H19: at (-1.128, -3.451, 1.615)
H20: at (1.716, 0.256, -0.716)
H21: at (1.633, 2.581, 0.206)
H22: at (-2.255, 1.815, 1.791)
H23: at (-2.170, -0.504, 0.903)

Bonds of each atom but hydrogen, with their lengths:
N1: C2 1.464, H15 1.011, H16 1.013
C2: N1 1.464, C3 1.507, H17 1.092, H18 1.090
C3: C2 1.507, N4 1.283, C6 1.482
N4: C3 1.283, O5 1.397
O5: N4 1.397, H19 0.960
C6: C3 1.482, C7 1.398, C14 1.398
C7: C6 1.398, C8 1.387, H20 1.080
C8: C7 1.387, C9 1.384, H21 1.079
C9: C8 1.384, N10 1.470, C13 1.385
N10: C9 1.470, O11 1.222, O12 1.221
O11: N10 1.222
O12: N10 1.221
C13: C9 1.385, C14 1.386, H22 1.079
C14: C6 1.398, C13 1.386, H23 1.078

Double bonds: C3=N4, N10=O11
Aromatic bonds: C6:C7, C6:C14, C7:C8, C8:C9, C9:C13, C13:C14